Bonds broken and formed, calculated (isolated molecules, 298.15 K, bond dissociation enthalpies in kJ/mol, ±2 kJ/mol)

CS(=O)CCCBr + O → CS(=O)CO + CCBr; broken C-C in CS(=O)CCCBr 368.8, O-H in O 496.4; formed C-O in CS(=O)CO 401.7, C-H in CCBr 416.6; ΔH 865.2 - 818.3 = 46.9 kJ/mol

CS(=O)CCCC1CC1 + Cl → ClCC1CC1 + CCS(C)=O; broken C-C in CS(=O)CCCC1CC1 356.7, Cl-H in Cl 431.1; formed C-Cl in ClCC1CC1 344.1, C-H in CCS(C)=O 419.8; ΔH 787.8 - 763.9 = 23.9 kJ/mol

CS(=O)CCCC=O + BrBr → O=CCBr + CS(=O)CCBr; broken C-C in CS(=O)CCCC=O 344.1, Br-Br in BrBr 192.5; formed C-Br in O=CCBr 256.4, C-Br in CS(=O)CCBr 286.3; ΔH 536.6 - 542.7 = -6.1 kJ/mol